## Reaction enthalpies from bond strengths, computed (gas phase, 298.15 K, bond dissociation enthalpies in kcal/mol, ±0.5 kcal/mol)

CC(=O)C1CCN(F)C1 + hydrogen sulfide, S -> methanethiol, CS + O=CC1CCN(F)C1
Broken: C-C in CC(=O)C1CCN(F)C1 85.3, S-H in hydrogen sulfide, S 90.9
Formed: C-S in methanethiol, CS 74.4, C-H in O=CC1CCN(F)C1 89.6
ΔH = 176.2 - 164.0 = 12.2 kcal/mol

O=[N+]([O-])c1cnc(C(F)(F)F)nc1 + methane, C -> nitromethane, C[N+](=O)[O-] + FC(F)(F)c1ncccn1
Broken: N-C in O=[N+]([O-])c1cnc(C(F)(F)F)nc1 69.4, C-H in methane, C 104.7
Formed: N-C in nitromethane, C[N+](=O)[O-] 60.5, C-H in FC(F)(F)c1ncccn1 115.1
ΔH = 174.1 - 175.6 = -1.5 kcal/mol

NC(=O)N1CCC(C(F)(F)F)C1 + hydrogen sulfide, S -> NC(=O)N1CCC(S)C1 + fluoroform, FC(F)F
Broken: C-C in NC(=O)N1CCC(C(F)(F)F)C1 98.8, S-H in hydrogen sulfide, S 90.9
Formed: C-S in NC(=O)N1CCC(S)C1 73.3, C-H in fluoroform, FC(F)F 106.6
ΔH = 189.7 - 179.9 = 9.8 kcal/mol

N#CCOC(=O)C(O)Br + hydrogen, [H][H] -> O=CC(O)Br + N#CCO
Broken: C-O in N#CCOC(=O)C(O)Br 101.0, H-H in hydrogen, [H][H] 104.1
Formed: C-H in O=CC(O)Br 93.6, O-H in N#CCO 107.3
ΔH = 205.1 - 200.9 = 4.2 kcal/mol

CSC1COC(C(N)=O)C1 + water, O -> hydroxylamine, NO + CSC1COC(C=O)C1
Broken: N-C in CSC1COC(C(N)=O)C1 103.1, O-H in water, O 118.6
Formed: N-O in hydroxylamine, NO 63.6, C-H in CSC1COC(C=O)C1 91.7
ΔH = 221.7 - 155.3 = 66.4 kcal/mol